Bond dissociation enthalpy by substituent (computed, isolated molecules, 298.15 K, ±0.02 eV)

substituent: molecule; product; bond dissociation enthalpy (eV)
chloro: COC(=O)c1nc2ccc(Cl)cc2[nH]1; COC(=O)C1=Nc2ccc(Cl)cc2[N]1 + [H]; 4.520
bromo: COC(=O)c1nc2ccc(Br)cc2[nH]1; COC(=O)C1=Nc2ccc(Br)cc2[N]1 + [H]; 4.544
vinyl: C=Cc1ccc2nc(C(=O)OC)[nH]c2c1; C=Cc1ccc2c(c1)[N]C(C(=O)OC)=N2 + [H]; 4.417
dimethylamino: COC(=O)c1nc2ccc(N(C)C)cc2[nH]1; COC(=O)C1=Nc2ccc(N(C)C)cc2[N]1 + [H]; 4.086
mercapto: COC(=O)c1nc2ccc(S)cc2[nH]1; COC(=O)C1=Nc2ccc(S)cc2[N]1 + [H]; 4.377
fluoro: COC(=O)c1nc2ccc(F)cc2[nH]1; COC(=O)C1=Nc2ccc(F)cc2[N]1 + [H]; 4.503
carbamoyl: COC(=O)c1nc2ccc(C(N)=O)cc2[nH]1; COC(=O)C1=Nc2ccc(C(N)=O)cc2[N]1 + [H]; 4.590
H: COC(=O)c1nc2ccccc2[nH]1; COC(=O)C1=Nc2ccccc2[N]1 + [H]; 4.554
isopropyl: COC(=O)c1nc2ccc(C(C)C)cc2[nH]1; COC(=O)C1=Nc2ccc(C(C)C)cc2[N]1 + [H]; 4.482
tert-butyl: COC(=O)c1nc2ccc(C(C)(C)C)cc2[nH]1; COC(=O)C1=Nc2ccc(C(C)(C)C)cc2[N]1 + [H]; 4.495
hydroxy: COC(=O)c1nc2ccc(O)cc2[nH]1; COC(=O)C1=Nc2ccc(O)cc2[N]1 + [H]; 4.349
nitro: COC(=O)c1nc2ccc([N+](=O)[O-])cc2[nH]1; COC(=O)C1=Nc2ccc([N+](=O)[O-])cc2[N]1 + [H]; 4.677
amino: COC(=O)c1nc2ccc(N)cc2[nH]1; COC(=O)C1=Nc2ccc(N)cc2[N]1 + [H]; 4.167
methyl: COC(=O)c1nc2ccc(C)cc2[nH]1; COC(=O)C1=Nc2ccc(C)cc2[N]1 + [H]; 4.484
methylsulfonyl: COC(=O)c1nc2ccc(S(C)(=O)=O)cc2[nH]1; COC(=O)C1=Nc2ccc(S(C)(=O)=O)cc2[N]1 + [H]; 4.664
hydroxymethyl: COC(=O)c1nc2ccc(CO)cc2[nH]1; COC(=O)C1=Nc2ccc(CO)cc2[N]1 + [H]; 4.554
cyano: COC(=O)c1nc2ccc(C#N)cc2[nH]1; COC(=O)C1=Nc2ccc(C#N)cc2[N]1 + [H]; 4.666
acetamido: COC(=O)c1nc2ccc(NC(C)=O)cc2[nH]1; COC(=O)C1=Nc2ccc(NC(C)=O)cc2[N]1 + [H]; 4.408
carboxy: COC(=O)c1nc2ccc(C(=O)O)cc2[nH]1; COC(=O)C1=Nc2ccc(C(=O)O)cc2[N]1 + [H]; 4.606
cyclopropyl: COC(=O)c1nc2ccc(C3CC3)cc2[nH]1; COC(=O)C1=Nc2ccc(C3CC3)cc2[N]1 + [H]; 4.418

trifluoromethoxy: CSCC(F)OC(F)(F)F; CSC[C](F)OC(F)(F)F + [H]; 4.398
fluoro: CSCC(F)F; CSC[C](F)F + [H]; 4.387
2-oxopropyl: CSCC(F)CC(C)=O; CSC[C](F)CC(C)=O + [H]; 4.243
cyanomethyl: CSCC(F)CC#N; CSC[C](F)CC#N + [H]; 4.249
H: CSCCF; CSC[CH]F + [H]; 4.255
phenyl: CSCC(F)c1ccccc1; CSC[C](F)c1ccccc1 + [H]; 3.784

H: CC(=O)CC(O)CO; CC(=O)C[C](O)CO + [H]; 4.100
4-nitrophenyl: O=C(Cc1ccc([N+](=O)[O-])cc1)CC(O)CO; O=C(C[C](O)CO)Cc1ccc([N+](=O)[O-])cc1 + [H]; 4.114
nitro: O=C(CC(O)CO)C[N+](=O)[O-]; O=C(C[C](O)CO)C[N+](=O)[O-] + [H]; 4.095
isopropenyl: C=C(C)CC(=O)CC(O)CO; C=C(C)CC(=O)C[C](O)CO + [H]; 4.056
trimethylsilyl: C[Si](C)(C)CC(=O)CC(O)CO; C[Si](C)(C)CC(=O)C[C](O)CO + [H]; 4.106
acetoxy: CC(=O)OCC(=O)CC(O)CO; CC(=O)OCC(=O)C[C](O)CO + [H]; 3.955